# Calculated enthalpies of isomers (gas phase, 298.15 K, machine-learned potential, ±0.2 kcal/mol)

## C7H6ClF3O2

isomer: enthalpy above the lowest of these (kcal/mol)
C=C/C=C(/OC(F)(F)F)C(=O)CCl: 1.4
C=C/C=C(\OC(F)(F)F)C(=O)CCl: 0.0

## C16H22O

OCCc1ccc2c(c1)C[C@H]1CCCCC[C@H]21: 0.0
OCCc1ccc2c(c1)C[C@H]1CCCCC[C@@H]21: 0.4